**Computed enthalpies of isomers (isolated molecules, 298.15 K, machine-learned potential, ±1 kJ/mol)**

**C11H16N2O5S**

| isomer | relative enthalpy (kJ/mol) |
| --- | --- |
| CN[C@H]1CO[C@H]1S(=O)(=O)Nc1cc(O)ccc1CO | 0 |
| CN[C@H]1CO[C@@H]1S(=O)(=O)Nc1cc(O)ccc1CO | 8 |

**C7H6F3N**

| isomer | relative enthalpy (kJ/mol) |
| --- | --- |
| N#CC/C=C/C=C/C(F)(F)F | 0 |
| N#CC/C=C\C=C\C(F)(F)F | 11 |
| N#CC/C=C/C=C\C(F)(F)F | 13 |
| N#CC/C=C\C=C/C(F)(F)F | 21 |